Enthalpies of homolysis (computed, gas phase, 298.15 K, from a machine-learned potential, ±2 kJ/mol)

COc1cnccc1N(C)C:

bond	radicals formed	enthalpy of homolysis (kJ/mol)
C-H	COc1cnc[c]c1N(C)C + hydrogen atom, [H]	468.8
C-H	COc1cn[c]cc1N(C)C + hydrogen atom, [H]	450.1
C-H	COc1[c]nccc1N(C)C + hydrogen atom, [H]	440.8
C-H	[CH2]Oc1cnccc1N(C)C + hydrogen atom, [H]	408.2
C-O	methoxy radical, C[O] + CN(C)c1[c]cncc1	404.9
C-N	COc1[c]ccnc1 + C[N]C	391.0
C-H	[CH2]N(C)c1ccncc1OC + hydrogen atom, [H]	387.0
C-N	C[N]c1ccncc1OC + methyl radical, [CH3]	301.1
C-O	methyl radical, [CH3] + CN(C)c1ccncc1[O]	236.9

COc1cnccc1NC(C)=O:

bond	radicals formed	enthalpy of homolysis (kJ/mol)
C-H	COc1cnc[c]c1NC(C)=O + hydrogen atom, [H]	476.6
C-N	COc1[c]ccnc1 + CC([NH])=O	467.0
C-H	COc1cn[c]cc1NC(C)=O + hydrogen atom, [H]	452.2
C-H	COc1[c]nccc1NC(C)=O + hydrogen atom, [H]	442.1
C-O	methoxy radical, C[O] + CC(=O)Nc1[c]cncc1	431.0
N-H	COc1cnccc1[N]C(C)=O + hydrogen atom, [H]	422.4
C-H	[CH2]Oc1cnccc1NC(C)=O + hydrogen atom, [H]	411.8
C-H	[CH2]C(=O)Nc1ccncc1OC + hydrogen atom, [H]	409.7
C-C	COc1cnccc1N[C]=O + methyl radical, [CH3]	370.8
C-N	COc1cnccc1[NH] + acetyl radical, C[C]=O	357.2
C-O	methyl radical, [CH3] + CC(=O)Nc1ccncc1[O]	247.5

COc1cnccc1O:

bond	radicals formed	enthalpy of homolysis (kJ/mol)
C-H	COc1cnc[c]c1O + hydrogen atom, [H]	481.3
C-O	COc1[c]ccnc1 + hydroxyl radical, [OH]	474.3
C-H	COc1cn[c]cc1O + hydrogen atom, [H]	451.4
C-H	COc1[c]nccc1O + hydrogen atom, [H]	443.0
C-O	methoxy radical, C[O] + Oc1[c]cncc1	430.6
C-H	[CH2]Oc1cnccc1O + hydrogen atom, [H]	412.0
O-H	COc1cnccc1[O] + hydrogen atom, [H]	380.8
C-O	methyl radical, [CH3] + [O]c1cnccc1O	248.9

COc1cnccc1S(C)(=O)=O:

bond	radicals formed	enthalpy of homolysis (kJ/mol)
C-H	COc1cnc[c]c1S(C)(=O)=O + hydrogen atom, [H]	482.5
C-H	COc1cn[c]cc1S(C)(=O)=O + hydrogen atom, [H]	455.3
C-H	COc1[c]nccc1S(C)(=O)=O + hydrogen atom, [H]	441.2
C-H	[CH2]S(=O)(=O)c1ccncc1OC + hydrogen atom, [H]	436.9
C-O	methoxy radical, C[O] + CS(=O)(=O)c1[c]cncc1	427.0
C-H	[CH2]Oc1cnccc1S(C)(=O)=O + hydrogen atom, [H]	412.1
C-S	COc1[c]ccnc1 + C[S](=O)=O	331.3
C-S	COc1cnccc1[S](=O)=O + methyl radical, [CH3]	306.3
C-O	methyl radical, [CH3] + CS(=O)(=O)c1ccncc1[O]	277.1

CS(=O)(=O)c1ccncc1-c1ccccc1:

bond	radicals formed	enthalpy of homolysis (kJ/mol)
C-C	CS(=O)(=O)c1[c]cncc1 + phenyl radical, [c]1ccccc1	494.7
C-H	CS(=O)(=O)c1[c]cncc1-c1ccccc1 + hydrogen atom, [H]	482.3
C-H	CS(=O)(=O)c1ccncc1-c1[c]cccc1 + hydrogen atom, [H]	473.1
C-H	CS(=O)(=O)c1ccncc1-c1cc[c]cc1 + hydrogen atom, [H]	472.9
C-H	CS(=O)(=O)c1ccncc1-c1c[c]ccc1 + hydrogen atom, [H]	472.4
C-H	CS(=O)(=O)c1c[c]ncc1-c1ccccc1 + hydrogen atom, [H]	452.8
C-H	CS(=O)(=O)c1ccn[c]c1-c1ccccc1 + hydrogen atom, [H]	451.4
C-H	[CH2]S(=O)(=O)c1ccncc1-c1ccccc1 + hydrogen atom, [H]	436.2
C-S	C[S](=O)=O + [c]1ccncc1-c1ccccc1	328.2
C-S	methyl radical, [CH3] + O=[S](=O)c1ccncc1-c1ccccc1	306.6

CS(=O)(=O)c1ccncc1C#N:

bond	radicals formed	enthalpy of homolysis (kJ/mol)
C-C	CS(=O)(=O)c1[c]cncc1 + [C]#N	547.2
C-H	CS(=O)(=O)c1[c]cncc1C#N + hydrogen atom, [H]	486.6
C-H	CS(=O)(=O)c1ccn[c]c1C#N + hydrogen atom, [H]	456.8
C-H	CS(=O)(=O)c1c[c]ncc1C#N + hydrogen atom, [H]	454.5
C-H	[CH2]S(=O)(=O)c1ccncc1C#N + hydrogen atom, [H]	437.2
C-S	C[S](=O)=O + N#Cc1[c]ccnc1	328.4
C-S	methyl radical, [CH3] + N#Cc1cnccc1[S](=O)=O	310.7